**Heats of reaction (calculated, gas phase, 298.15 K, machine-learned potential, ±0.4 kcal/mol)**

reaction,type,ΔH (kcal/mol),ΔG (kcal/mol),log10 K
C=NCBr + [H][H] (hydrogen) → CNCBr,hydrogenation of the C=N bond,-31.2,-22.5,16.5